# Calculated isomers (isolated molecules, 298.15 K)

## C7H14O2S2 (±2 kJ/mol)

isomer: relative enthalpy (kJ/mol)
- CC(C)(C)CSSCC(=O)O: 0.0
- CSCC(=O)O[C@@H](C)CSC: 60.5
- CS(=O)(=O)[C@@H]1CCC[C@H](S)C1: 72.0
- CS(=O)(=O)[C@@H]1CCCC[C@H]1S: 77.6
- C[C@@H]1CCCS[C@H]1S(C)(=O)=O: 81.4
- CCS(=O)(=O)[C@@H]1CCCSC1: 84.2
- CS[C@@H]1CCC[C@H]1S(C)(=O)=O: 98.6
- CS[C@@H]1CC[C@@H](S(C)(=O)=O)C1: 99.1
- CSCS(=O)(=O)C1CCCC1: 106.4
- CO[C@@H](O)CC1CSCSC1: 117.6
- CCO[C@@H]1SCCCS[C@@H]1O: 141.2
- CC(C)CC(=S)OC[S@@](C)=O: 196.8

## C13H20N6O4 (±1.4 kJ/mol)

- O=C(Nc1cnon1)[C@@]1([N+](=O)[O-])CNCC[C@H]2NCCCC[C@@H]21: 0.0
- O=C(Nc1cnon1)[C@@]1([N+](=O)[O-])CNCC[C@H]2NCCCC[C@H]21: 6.8
- O=C(Nc1cnon1)[C@@]1([N+](=O)[O-])CNCC[C@@H]2NCCCC[C@H]21: 11.5
- O=C(Nc1cnon1)[C@@]1([N+](=O)[O-])CNCC[C@@H]2NCCCC[C@@H]21: 12.5

## C8H8N2O2 (±2 kJ/mol)

- NC(=O)NC(=O)c1ccccc1: 0.0
- NC(=O)Nc1ccc(C=O)cc1: 71.0
- C=Cc1cccnc1NC(=O)O: 92.1
- CC(=O)c1cnnc(C(C)=O)c1: 249.1

## C11H22N2O3SSi (±3 kJ/mol)

- CC(=O)C[Si](C)(C)[C@@H]1CC[C@]2(S(N)(=O)=O)CN[C@H]12: 0.0
- C=C([C@@H]1CCNC1)[Si](C)(C)[C@H](O[C@@H](C)S)[N+](=O)[O-]: 312.2